Enthalpies of isomers of C8H15N3O2 (computed, gas phase, 298.15 K, ±0.2 kcal/mol)

isomer: enthalpy above the lowest of these (kcal/mol)
- CC(=O)N[C@@]1(/C=N/O)CCCNC1: 0.0
- CC(=O)N[C@@]1(/C=N\O)CCCNC1: 1.0